## Isomers, calculated (gas phase, 298.15 K)

### C6H7N3O2 (±2 kJ/mol)

{"isomer": "O=[N+]([O-])c1c[nH]c(C2CC2)n1", "enthalpy_above_the_lowest_of_these_kj_per_mol": 390.5}
{"isomer": "COc1cc(/C=N/O)cnn1", "enthalpy_above_the_lowest_of_these_kj_per_mol": 337.1}
{"isomer": "O=C(O)C1Cc2n[nH]nc2C1", "enthalpy_above_the_lowest_of_these_kj_per_mol": 102.7}
{"isomer": "NNc1ccnc(C(=O)O)c1", "enthalpy_above_the_lowest_of_these_kj_per_mol": 77.9}
{"isomer": "COC(=O)c1ccnc(N)n1", "enthalpy_above_the_lowest_of_these_kj_per_mol": 11.9}
{"isomer": "CC(=O)Nc1cnc(O)nc1", "enthalpy_above_the_lowest_of_these_kj_per_mol": 0.0}

### C6H7F3N2O2 (±2 kJ/mol)

{"isomer": "C=C[C@@H](N/C=C\\[N+](=O)[O-])C(F)(F)F", "enthalpy_above_the_lowest_of_these_kj_per_mol": 387.7}
{"isomer": "N#C[C@@](N)(CC(=O)O)CC(F)(F)F", "enthalpy_above_the_lowest_of_these_kj_per_mol": 0.0}

### C4H5NS (±0.7 kJ/mol)

{"isomer": "C#C[C@@H]1N[C@H]1S", "enthalpy_above_the_lowest_of_these_kj_per_mol": 0.2}
{"isomer": "C#C[C@@H]1N[C@@H]1S", "enthalpy_above_the_lowest_of_these_kj_per_mol": 0.0}

### C7H6BrNO2 (±0.9 kJ/mol)

{"isomer": "CC#C[C@@H]1C(=O)NC(=O)[C@@H]1Br", "enthalpy_above_the_lowest_of_these_kj_per_mol": 4.4}
{"isomer": "CC#C[C@@H]1C(=O)NC(=O)[C@H]1Br", "enthalpy_above_the_lowest_of_these_kj_per_mol": 0.0}

### C13H13NO2 (±3 kJ/mol)

{"isomer": "C#CCCC(=O)/N=C/c1ccc(OC)cc1", "enthalpy_above_the_lowest_of_these_kj_per_mol": 272.7}
{"isomer": "N#CCCC(=O)C(=O)CCc1ccccc1", "enthalpy_above_the_lowest_of_these_kj_per_mol": 85.6}
{"isomer": "CC(C)(C)C(=O)C(=O)c1ccc(C#N)cc1", "enthalpy_above_the_lowest_of_these_kj_per_mol": 82.4}
{"isomer": "CC(=O)Oc1cccc2ccc(CN)cc12", "enthalpy_above_the_lowest_of_these_kj_per_mol": 0.0}

### C8H16O3S (±0.9 kJ/mol)

{"isomer": "CO[C@@H]1CCOC[C@@](O)(SC)C1", "enthalpy_above_the_lowest_of_these_kj_per_mol": 2.5}
{"isomer": "CO[C@@H]1CCOC[C@](O)(SC)C1", "enthalpy_above_the_lowest_of_these_kj_per_mol": 0.0}